**Electron affinities of radicals (calculated, isolated molecules, 298.15 K, from a machine-learned potential, ±0.02 eV)**

radical: anion | electron affinity (eV)
- C1NC2CS[N]C2CO1: C1NC2CS[N-]C2CO1 | 0.850
- C1[N]C2NCOC2N1: C1[N-]C2NCOC2N1 | 1.393
- C1NC2[N]COC2N1: C1NC2[N-]COC2N1 | 1.483
- C1[N]C2OCNC2N1: C1[N-]C2OCNC2N1 | 1.668
- C1[N]C2CSNC2CO1: C1[N-]C2CSNC2CO1 | 1.676
- C1[N]C2OCC2S1: C1[N-]C2OCC2S1 | 2.207